# Calculated conformers of C[C@@H]1CCN[C@H](CO)N1C(N)=O (gas phase, atoms numbered as in the SMILES, hydrogens last, machine-learned potential, ±0.1 kcal/mol)

conformer: shape, energy above the lowest (kcal/mol)
- 1: N5-C6-C7-O8 -178°; C6-C7-O8-H25 72°; C6-N9-C10-N11 -10°; N9-C10-N11-H26 -172°; hydrogen bond N11-H···O8 2.24 Å, 0.00
- 2: N5-C6-C7-O8 -166°; C6-C7-O8-H25 -40°; C6-N9-C10-N11 -177°; N9-C10-N11-H26 -168°; hydrogen bond O8-H···O12 1.98 Å, 0.10
- 3: N5-C6-C7-O8 175°; C6-C7-O8-H25 175°; C6-N9-C10-N11 -7°; N9-C10-N11-H26 -45°; hydrogen bond N11-H···O8 2.08 Å, 0.98
- 4: N5-C6-C7-O8 62°; C6-C7-O8-H25 77°; C6-N9-C10-N11 -176°; N9-C10-N11-H26 -167°, 3.06